Computed positions (pm) and forces (nN, ±0.014), one bond to hydrogen stretched or pressed. Atoms in the order of the SMILES, hydrogens last

| molecule | bond | relaxed length (pm) | length (pm) | force on H, away from its neighbour (nN) | energy above the relaxed shape (zJ) |
| --- | --- | --- | --- | --- | --- |
| COC(=O)C[C@H](CN)B(O)O | C1–H14 | 108.6 | 99.9 | 6.073 | 24 |
| CN(C[SiH3])C(=O)CCc1ccccc1 | Si4–H21 | 147.8 | 136.1 | 4.467 | 24 |
| COC(=O)[C@@H]1C=C[C@@H](Cc2ccccc2)C=C1 | C9–H26 | 109.2 | 100.4 | 5.841 | 23 |
| CC(=N)c1cccs1 | C5–H13 | 108.0 | 118.7 | -4.521 | 27 |
| CC(=O)N/C=C/C=C\C=C/Cl | C6–H17 | 108.4 | 119.2 | -4.416 | 27 |
| CC/N=C\C=C\OC(F)(F)F | C2–H15 | 108.9 | 119.9 | -4.206 | 26 |

COC(=O)C[C@H](CN)B(O)O

| atom | x (pm) | y (pm) | z (pm) | Fx (nN) | Fy (nN) | Fz (nN) |
| --- | --- | --- | --- | --- | --- | --- |
| C1 | 106.6 | 73.9 | -327.7 | 3.034 | -3.610 | 3.307 |
| O2 | 73.7 | 96.3 | -190.3 | -0.027 | -0.013 | 0.144 |
| C3 | -56.7 | 79.6 | -160.8 | 0.074 | 0.002 | 0.014 |
| O4 | -138.7 | 47.7 | -243.2 | -0.023 | -0.005 | -0.046 |
| C5 | -83.8 | 104.5 | -15.0 | -0.015 | 0.013 | 0.003 |
| C6 | -2.8 | 13.0 | 77.5 | -0.019 | 0.017 | 0.046 |
| C7 | -31.7 | -134.2 | 47.5 | 0.010 | -0.013 | 0.009 |
| N8 | 53.7 | -220.9 | 130.2 | -0.015 | -0.018 | 0.015 |
| B9 | -24.9 | 49.1 | 230.9 | 0.014 | 0.001 | -0.055 |
| O10 | -6.1 | -41.5 | 329.8 | -0.009 | -0.010 | 0.021 |
| O11 | -62.9 | 176.4 | 262.3 | -0.016 | 0.025 | 0.037 |
| H12 | 213.0 | 93.3 | -335.7 | 0.019 | -0.102 | 0.044 |
| H13 | 83.8 | -28.6 | -355.8 | 0.090 | -0.066 | 0.060 |
| H14 | 54.9 | 135.9 | -386.5 | -3.162 | 3.791 | -3.537 |
| H15 | -190.7 | 91.0 | 0.5 | 0.014 | -0.002 | -0.003 |
| H16 | -59.7 | 208.4 | 7.2 | -0.008 | -0.002 | 0.003 |
| H17 | 103.4 | 30.6 | 55.8 | 0.000 | -0.013 | -0.007 |
| H18 | -135.5 | -157.0 | 72.5 | 0.000 | 0.011 | -0.002 |
| H19 | -19.6 | -154.2 | -59.4 | 0.005 | -0.004 | -0.024 |
| H20 | 150.1 | -211.9 | 100.7 | 0.018 | 0.003 | -0.008 |
| H21 | 28.5 | -318.0 | 117.6 | -0.007 | 0.005 | 0.001 |
| H22 | 21.3 | -126.2 | 289.8 | 0.012 | -0.007 | 0.002 |
| H23 | -71.0 | 187.6 | 357.3 | 0.008 | -0.004 | -0.026 |

CN(C[SiH3])C(=O)CCc1ccccc1

| atom | x (pm) | y (pm) | z (pm) | Fx (nN) | Fy (nN) | Fz (nN) |
| --- | --- | --- | --- | --- | --- | --- |
| C1 | 33.7 | 165.7 | -91.0 | 0.006 | 0.019 | 0.053 |
| N2 | 9.8 | 173.9 | 51.6 | -0.011 | -0.014 | -0.004 |
| C3 | 121.1 | 224.5 | 131.6 | -0.031 | -0.012 | 0.054 |
| Si4 | 244.4 | 91.5 | 184.1 | -1.767 | 1.768 | 3.465 |
| C5 | -97.6 | 124.7 | 118.7 | 0.059 | 0.032 | 0.027 |
| O6 | -98.0 | 119.4 | 241.4 | -0.012 | 0.001 | -0.051 |
| C7 | -219.3 | 76.7 | 42.1 | -0.028 | -0.015 | 0.012 |
| C8 | -226.8 | -76.8 | 41.6 | -0.001 | 0.003 | 0.010 |
| C9 | -115.4 | -137.9 | -38.9 | 0.007 | -0.003 | 0.031 |
| C10 | -129.6 | -158.3 | -176.1 | 0.008 | -0.002 | 0.020 |
| C11 | -23.8 | -206.7 | -252.3 | -0.009 | 0.005 | -0.004 |
| C12 | 98.1 | -235.3 | -191.9 | 0.028 | -0.014 | -0.017 |
| C13 | 113.2 | -216.2 | -55.0 | 0.013 | 0.024 | 0.073 |
| C14 | 7.0 | -168.0 | 21.0 | 0.000 | -0.025 | -0.088 |
| H15 | -46.0 | 112.3 | -141.0 | -0.009 | -0.005 | -0.021 |
| H16 | 43.2 | 265.6 | -133.9 | -0.004 | -0.012 | 0.003 |
| H17 | 126.3 | 110.8 | -109.7 | -0.008 | -0.003 | -0.014 |
| H18 | 80.5 | 271.3 | 221.1 | -0.021 | 0.031 | 0.006 |
| H19 | 172.1 | 301.3 | 73.2 | 0.002 | 0.026 | -0.011 |
| H20 | 179.2 | -13.4 | 264.3 | -0.024 | 0.019 | 0.053 |
| H21 | 300.3 | 34.3 | 74.0 | 1.830 | -1.876 | -3.618 |
| H22 | 351.2 | 155.8 | 263.3 | 0.005 | 0.036 | 0.052 |
| H23 | -304.6 | 116.1 | 97.1 | -0.003 | 0.000 | -0.004 |
| H24 | -224.2 | 115.3 | -59.5 | 0.007 | 0.000 | -0.008 |
| H25 | -323.2 | -107.1 | 0.6 | 0.003 | 0.003 | -0.004 |
| H26 | -222.1 | -111.3 | 144.9 | 0.000 | 0.002 | -0.017 |
| H27 | -224.5 | -136.2 | -223.6 | -0.012 | 0.004 | -0.010 |
| H28 | -36.6 | -222.4 | -358.5 | -0.001 | -0.002 | -0.010 |
| H29 | 180.4 | -273.0 | -250.9 | 0.001 | 0.001 | 0.000 |
| H30 | 207.5 | -238.7 | -7.0 | -0.030 | -0.001 | -0.026 |
| H31 | 18.9 | -153.2 | 127.5 | 0.001 | 0.010 | 0.046 |

COC(=O)[C@@H]1C=C[C@@H](Cc2ccccc2)C=C1

| atom | x (pm) | y (pm) | z (pm) | Fx (nN) | Fy (nN) | Fz (nN) |
| --- | --- | --- | --- | --- | --- | --- |
| C1 | 53.3 | 269.7 | 392.5 | 0.008 | -0.049 | 0.005 |
| O2 | 19.5 | 180.3 | 285.9 | -0.008 | 0.013 | -0.009 |
| C3 | 70.0 | 214.9 | 166.2 | 0.009 | 0.011 | 0.046 |
| O4 | 138.9 | 312.1 | 149.1 | 0.014 | 0.003 | -0.008 |
| C5 | 30.3 | 114.5 | 59.8 | -0.010 | -0.001 | -0.026 |
| C6 | 92.7 | 148.1 | -72.3 | -0.043 | -0.015 | 0.004 |
| C7 | 29.0 | 129.2 | -187.7 | 0.026 | 0.059 | -0.021 |
| C8 | -109.6 | 73.2 | -197.1 | 0.107 | 0.037 | -0.030 |
| C9 | -107.6 | -74.0 | -247.5 | 5.212 | 1.623 | 0.657 |
| C10 | -36.5 | -167.6 | -153.9 | 0.151 | 0.068 | -0.047 |
| C11 | 101.1 | -188.2 | -164.3 | 0.064 | -0.052 | 0.036 |
| C12 | 168.1 | -270.3 | -74.2 | -0.045 | 0.039 | -0.032 |
| C13 | 98.1 | -333.2 | 28.1 | -0.067 | -0.005 | 0.018 |
| C14 | -39.4 | -314.5 | 38.9 | 0.056 | 0.021 | -0.031 |
| C15 | -105.7 | -232.3 | -51.6 | -0.037 | -0.020 | 0.028 |
| C16 | -181.6 | 83.8 | -66.1 | -0.010 | -0.008 | 0.029 |
| C17 | -119.5 | 101.2 | 50.4 | -0.005 | -0.001 | -0.036 |
| H18 | 4.9 | 229.3 | 480.6 | 0.007 | 0.011 | -0.001 |
| H19 | 16.8 | 369.7 | 371.0 | -0.011 | 0.024 | -0.012 |
| H20 | 161.1 | 273.3 | 405.9 | -0.004 | 0.007 | 0.002 |
| H21 | 69.9 | 18.2 | 95.0 | 0.007 | -0.012 | 0.008 |
| H22 | 192.8 | 188.7 | -70.3 | 0.023 | -0.002 | 0.002 |
| H23 | 79.3 | 152.9 | -280.8 | -0.024 | -0.017 | 0.034 |
| H24 | -165.2 | 129.8 | -272.5 | 0.013 | -0.014 | 0.019 |
| H25 | -59.5 | -75.8 | -345.5 | 0.085 | 0.037 | 0.045 |
| H26 | -202.6 | -104.1 | -260.0 | -5.527 | -1.746 | -0.719 |
| H27 | 156.4 | -139.3 | -243.5 | -0.020 | 0.003 | 0.007 |
| H28 | 274.7 | -285.1 | -84.0 | 0.033 | 0.000 | -0.001 |
| H29 | 149.9 | -396.8 | 98.4 | 0.010 | -0.015 | 0.005 |
| H30 | -94.7 | -363.7 | 117.6 | -0.006 | -0.006 | 0.007 |
| H31 | -212.5 | -217.9 | -42.5 | -0.006 | 0.000 | 0.010 |
| H32 | -289.4 | 72.4 | -67.7 | 0.002 | 0.006 | 0.008 |
| H33 | -175.1 | 104.1 | 143.1 | -0.004 | -0.004 | 0.001 |

CC(=N)c1cccs1

| atom | x (pm) | y (pm) | z (pm) | Fx (nN) | Fy (nN) | Fz (nN) |
| --- | --- | --- | --- | --- | --- | --- |
| C1 | 121.2 | 129.9 | 127.1 | -0.024 | -0.008 | 0.019 |
| C2 | 31.5 | 132.1 | 6.4 | 0.008 | 0.042 | -0.016 |
| N3 | 2.8 | 236.2 | -62.1 | 0.004 | -0.014 | 0.023 |
| C4 | -26.3 | 4.1 | -35.4 | 0.128 | -0.004 | 0.153 |
| C5 | -9.9 | -119.7 | 21.7 | 2.357 | -0.660 | 3.399 |
| C6 | -80.7 | -221.6 | -46.8 | 0.006 | -0.108 | 0.059 |
| C7 | -149.3 | -172.4 | -154.5 | 0.061 | 0.028 | 0.067 |
| S8 | -128.6 | -3.9 | -173.4 | -0.002 | -0.004 | -0.002 |
| H9 | 67.6 | 91.9 | 214.1 | 0.009 | 0.008 | -0.018 |
| H10 | 157.3 | 230.1 | 149.0 | 0.001 | 0.022 | -0.004 |
| H11 | 206.7 | 64.6 | 109.9 | 0.005 | -0.006 | 0.003 |
| H12 | 49.0 | 318.2 | -23.3 | -0.007 | -0.004 | -0.006 |
| H13 | 56.7 | -138.7 | 118.1 | -2.536 | 0.721 | -3.673 |
| H14 | -81.0 | -325.5 | -18.1 | 0.004 | 0.006 | 0.002 |
| H15 | -210.9 | -227.2 | -223.8 | -0.018 | -0.019 | -0.010 |

CC(=O)N/C=C/C=C\C=C/Cl

| atom | x (pm) | y (pm) | z (pm) | Fx (nN) | Fy (nN) | Fz (nN) |
| --- | --- | --- | --- | --- | --- | --- |
| C1 | 273.2 | 281.1 | -210.2 | 0.020 | 0.007 | 0.013 |
| C2 | 146.0 | 201.1 | -220.9 | 0.029 | -0.004 | 0.038 |
| O3 | 74.4 | 204.2 | -318.7 | -0.045 | -0.001 | -0.054 |
| N4 | 115.3 | 125.5 | -110.1 | 0.056 | 0.019 | 0.039 |
| C5 | -0.2 | 49.2 | -101.7 | 0.180 | 0.039 | 0.169 |
| C6 | -33.4 | -25.1 | 5.2 | 2.458 | -0.068 | 3.160 |
| C7 | -155.0 | -102.8 | 7.9 | 0.052 | -0.072 | 0.232 |
| C8 | -198.9 | -180.9 | 109.2 | 0.054 | 0.038 | -0.019 |
| C9 | -130.3 | -200.0 | 234.9 | -0.029 | -0.020 | 0.029 |
| C10 | -171.9 | -277.5 | 335.8 | -0.001 | -0.011 | -0.002 |
| Cl11 | -317.6 | -369.8 | 331.9 | 0.009 | 0.011 | -0.002 |
| H12 | 339.7 | 244.9 | -132.1 | -0.006 | 0.001 | -0.002 |
| H13 | 324.2 | 278.1 | -306.0 | -0.005 | 0.002 | 0.000 |
| H14 | 247.2 | 384.7 | -189.0 | 0.000 | -0.005 | -0.004 |
| H15 | 178.6 | 126.5 | -32.1 | -0.058 | -0.018 | -0.038 |
| H16 | -61.7 | 55.0 | -190.3 | -0.034 | -0.028 | 0.006 |
| H17 | 39.3 | -27.0 | 99.7 | -2.660 | 0.110 | -3.524 |
| H18 | -216.4 | -97.1 | -81.2 | 0.021 | 0.026 | -0.029 |
| H19 | -292.4 | -233.5 | 96.4 | -0.021 | -0.013 | -0.007 |
| H20 | -36.9 | -148.2 | 252.0 | -0.010 | -0.015 | 0.005 |
| H21 | -117.0 | -288.4 | 428.0 | -0.008 | 0.003 | -0.012 |

CC/N=C\C=C\OC(F)(F)F

| atom | x (pm) | y (pm) | z (pm) | Fx (nN) | Fy (nN) | Fz (nN) |
| --- | --- | --- | --- | --- | --- | --- |
| C1 | 103.6 | -247.3 | -163.3 | -0.090 | -0.208 | 0.031 |
| C2 | -30.4 | -245.6 | -91.2 | -1.605 | -3.375 | -0.307 |
| N3 | -10.1 | -222.9 | 51.1 | -0.035 | -0.128 | -0.093 |
| C4 | -10.5 | -103.4 | 95.7 | -0.007 | 0.014 | 0.028 |
| C5 | -29.7 | 21.2 | 21.7 | -0.024 | -0.030 | -0.054 |
| C6 | -27.7 | 137.0 | 87.4 | 0.018 | 0.013 | 0.040 |
| O7 | -44.6 | 255.3 | 18.9 | 0.005 | -0.001 | 0.006 |
| C8 | -36.3 | 367.7 | 93.5 | 0.002 | 0.031 | -0.020 |
| F9 | 81.9 | 378.9 | 153.9 | -0.001 | 0.003 | -0.007 |
| F10 | -129.4 | 371.4 | 188.7 | -0.010 | -0.007 | 0.007 |
| F11 | -53.2 | 470.6 | 13.3 | 0.003 | -0.009 | 0.013 |
| H12 | 90.7 | -273.6 | -268.2 | -0.005 | 0.007 | 0.015 |
| H13 | 151.5 | -149.7 | -157.7 | -0.004 | 0.051 | 0.017 |
| H14 | 170.0 | -320.2 | -117.1 | -0.008 | 0.026 | -0.021 |
| H15 | -83.3 | -352.6 | -102.4 | 1.834 | 3.766 | 0.376 |
| H16 | -97.1 | -171.8 | -136.6 | -0.064 | -0.151 | 0.000 |
| H17 | 6.8 | -91.7 | 202.6 | -0.006 | -0.008 | -0.027 |
| H18 | -43.9 | 21.4 | -85.4 | 0.002 | 0.011 | 0.012 |
| H19 | -13.4 | 145.4 | 194.2 | -0.001 | -0.001 | -0.017 |